Bonds broken and formed (calculated, gas phase, 298.15 K, bond dissociation enthalpies in kcal/mol, from a machine-learned potential, ±0.7 kcal/mol)

CCC(=O)c1cncnc1C(=O)c1nn[nH]n1 + CCl -> Cc1cncnc1C(=O)c1nn[nH]n1 + CCC(=O)Cl: ΔH -9.7 kcal/mol
  broken: C-C in CCC(=O)c1cncnc1C(=O)c1nn[nH]n1 98.3, C-Cl in CCl 83.6
  formed: C-C in Cc1cncnc1C(=O)c1nn[nH]n1 106.9, C-Cl in CCC(=O)Cl 84.7